# Conformers, calculated (gas phase, atoms numbered as in the SMILES, hydrogens last, ±0.4 kJ/mol)

## CC(C)c1cccc(/C=C\C[N+](=O)[O-])c1

| conformer | shape | relative energy (kJ/mol) |
| --- | --- | --- |
| 1 | C1-C2-C4-C5 116°; C7-C8-C9-C10 138°; C9-C10-C11-N12 112°; C10-C11-N12-O13 73° | 0.0 |
| 2 | C1-C2-C4-C5 57°; C7-C8-C9-C10 138°; C9-C10-C11-N12 113°; C10-C11-N12-O13 75° | 2.8 |
| 3 | C1-C2-C4-C5 -17°; C7-C8-C9-C10 -137°; C9-C10-C11-N12 -111°; C10-C11-N12-O13 112° | 3.0 |
| 4 | C1-C2-C4-C5 115°; C7-C8-C9-C10 -43°; C9-C10-C11-N12 112°; C10-C11-N12-O13 75° | 3.9 |

## CC(=O)Nc1nncn1B(O)O

| conformer | shape | relative energy (kJ/mol) |
| --- | --- | --- |
| 1 | C1-C2-N4-C5 159°; C2-N4-C5-N6 -122°; C8-N9-B10-O11 -20°; N9-B10-O11-H18 175°; N9-B10-O12-H19 -14°; hydrogen bond O12-H···O3 1.69 Å | 0.0 |
| 2 | C1-C2-N4-C5 0°; C2-N4-C5-N6 0°; C8-N9-B10-O11 -179°; N9-B10-O11-H18 -180°; N9-B10-O12-H19 1°; hydrogen bond N4-H···O11 2.02 Å | 18.4 |
| 3 | C1-C2-N4-C5 0°; C2-N4-C5-N6 0°; C8-N9-B10-O11 -180°; N9-B10-O11-H18 -180°; N9-B10-O12-H19 -180°; hydrogen bond N4-H···O11 2.05 Å | 21.1 |
| 4 | C1-C2-N4-C5 -24°; C2-N4-C5-N6 -53°; C8-N9-B10-O11 -7°; N9-B10-O11-H18 -3°; N9-B10-O12-H19 0° | 34.1 |

19
CC(=O)Nc1nncn1B(O)O conformer 1, 0.0 kJ/mol
C -2.363 1.507 -1.550
C -1.427 0.890 -0.550
O -1.768 0.611 0.588
N -0.164 0.655 -1.020
C 0.983 0.493 -0.231
N 2.004 1.283 -0.396
N 3.023 0.798 0.406
C 2.559 -0.262 0.996
N 1.255 -0.530 0.640
B 0.510 -1.717 1.113
O 1.309 -2.722 1.554
O -0.825 -1.806 1.125
H -2.267 1.033 -2.525
H -3.380 1.409 -1.187
H -2.122 2.564 -1.658
H 0.058 1.065 -1.914
H 3.095 -0.878 1.695
H 0.792 -3.443 1.917
H -1.271 -0.948 0.996

19
CC(=O)Nc1nncn1B(O)O conformer 2, 18.4 kJ/mol
C -0.334 -1.982 -2.373
C -0.326 -0.486 -2.326
O -0.463 0.218 -3.303
N -0.150 0.142 -1.095
C 0.027 -0.413 0.148
N 0.078 -1.679 0.452
N 0.273 -1.758 1.829
C 0.328 -0.548 2.277
N 0.180 0.390 1.269
B 0.187 1.839 1.407
O 0.008 2.571 0.279
O 0.363 2.464 2.596
H -0.495 -2.276 -3.404
H 0.606 -2.380 -1.997
H -1.112 -2.382 -1.727
H -0.163 1.150 -1.145
H 0.472 -0.290 3.313
H 0.026 3.516 0.441
H 0.494 1.904 3.359

19
CC(=O)Nc1nncn1B(O)O conformer 3, 21.1 kJ/mol
C 1.059 2.848 -0.759
C 1.535 1.470 -1.097
O 2.506 1.244 -1.788
N 0.829 0.382 -0.593
C -0.290 0.362 0.206
N -0.952 1.381 0.671
N -2.007 0.867 1.428
C -1.926 -0.420 1.377
N -0.849 -0.839 0.611
B -0.481 -2.215 0.349
O 0.616 -2.427 -0.430
O -1.276 -3.159 0.912
H 1.740 3.554 -1.223
H 0.043 2.997 -1.115
H 1.025 2.988 0.318
H 1.212 -0.511 -0.863
H -2.592 -1.114 1.856
H 0.846 -3.339 -0.601
H -1.035 -4.069 0.741

19
CC(=O)Nc1nncn1B(O)O conformer 4, 34.1 kJ/mol
C 0.296 -1.998 1.570
C 1.486 -1.575 0.760
O 2.600 -2.011 0.907
N 1.264 -0.569 -0.200
C -0.008 -0.345 -0.744
N -0.768 -1.245 -1.295
N -1.934 -0.608 -1.680
C -1.806 0.643 -1.348
N -0.605 0.897 -0.737
B -0.109 2.167 -0.152
O -0.808 3.315 -0.290
O 1.045 2.195 0.534
H 0.655 -2.473 2.477
H -0.348 -1.155 1.812
H -0.292 -2.708 0.991
H 2.035 -0.513 -0.853
H -2.557 1.394 -1.528
H -1.607 3.265 -0.812
H 1.460 1.326 0.587

## COC[C@@]1(C#N)S[C@@H](OC)C[C@@](Cl)(C(F)(F)F)[C@@H]1N

| conformer | shape | relative energy (kJ/mol) |
| --- | --- | --- |
| 1 | C1-O2-C3-C4 176°; O2-C3-C4-C5 -65°; S7-C8-O9-C10 -77°; C11-C12-C14-F15 -172°; C12-C18-N19-H32 -55°; C3 on C4 equatorial; C5 on C4 axial; O9 on C8 equatorial; Cl13 on C12 axial; C14 on C12 equatorial; N19 on C18 equatorial | 0.0 |
| 2 | C1-O2-C3-C4 107°; O2-C3-C4-C5 -63°; S7-C8-O9-C10 -75°; C11-C12-C14-F15 -51°; C12-C18-N19-H32 -53°; C3 on C4 equatorial; C5 on C4 axial; O9 on C8 equatorial; Cl13 on C12 axial; C14 on C12 equatorial; N19 on C18 equatorial | 2.5 |
| 3 | C1-O2-C3-C4 -171°; O2-C3-C4-C5 58°; S7-C8-O9-C10 -77°; C11-C12-C14-F15 74°; C12-C18-N19-H32 -57°; C3 on C4 equatorial; C5 on C4 axial; O9 on C8 equatorial; Cl13 on C12 axial; C14 on C12 equatorial; N19 on C18 equatorial; hydrogen bond N19-H···O2 2.05 Å | 2.5 |
| 4 | C1-O2-C3-C4 -177°; O2-C3-C4-C5 177°; S7-C8-O9-C10 69°; C11-C12-C14-F15 68°; C12-C18-N19-H32 -48°; C3 on C4 equatorial; C5 on C4 axial; O9 on C8 equatorial; Cl13 on C12 axial; C14 on C12 equatorial; N19 on C18 equatorial | 5.6 |
| 5 | C1-O2-C3-C4 116°; O2-C3-C4-C5 176°; S7-C8-O9-C10 -145°; C11-C12-C14-F15 68°; C12-C18-N19-H32 73°; C3 on C4 equatorial; C5 on C4 axial; O9 on C8 equatorial; Cl13 on C12 axial; C14 on C12 equatorial; N19 on C18 equatorial | 8.1 |

## COC[C@@]1(C#N)S[C@@H](OC)C[C@@](Cl)(C(F)(F)F)[C@H]1N

| conformer | shape | relative energy (kJ/mol) |
| --- | --- | --- |
| 1 | C1-O2-C3-C4 179°; O2-C3-C4-C5 67°; S7-C8-O9-C10 -77°; C11-C12-C14-F15 -66°; C12-C18-N19-H32 53°; C3 on C4 equatorial; C5 on C4 axial; O9 on C8 equatorial; Cl13 on C12 axial; C14 on C12 equatorial; N19 on C18 axial | 0.0 |
| 2 | C1-O2-C3-C4 -180°; O2-C3-C4-C5 -50°; S7-C8-O9-C10 -78°; C11-C12-C14-F15 173°; C12-C18-N19-H32 58°; C3 on C4 equatorial; C5 on C4 axial; O9 on C8 equatorial; Cl13 on C12 axial; C14 on C12 equatorial; N19 on C18 axial | 7.4 |
| 3 | C1-O2-C3-C4 179°; O2-C3-C4-C5 67°; S7-C8-O9-C10 -136°; C11-C12-C14-F15 -66°; C12-C18-N19-H32 -68°; C3 on C4 equatorial; C5 on C4 axial; O9 on C8 equatorial; Cl13 on C12 axial; C14 on C12 equatorial; N19 on C18 axial | 9.9 |
| 4 | C1-O2-C3-C4 -170°; O2-C3-C4-C5 74°; S7-C8-O9-C10 -77°; C11-C12-C14-F15 53°; C12-C18-N19-H32 -44°; C3 on C4 equatorial; C5 on C4 axial; O9 on C8 equatorial; Cl13 on C12 axial; C14 on C12 equatorial; N19 on C18 axial | 11.0 |
| 5 | C1-O2-C3-C4 -104°; O2-C3-C4-C5 -43°; S7-C8-O9-C10 -78°; C11-C12-C14-F15 53°; C12-C18-N19-H32 57°; C3 on C4 equatorial; C5 on C4 axial; O9 on C8 equatorial; Cl13 on C12 axial; C14 on C12 equatorial; N19 on C18 axial | 12.9 |

## CO[C@@H]1N[C@@H]1c1ccc([N+](=O)[O-])cc1

| conformer | shape | relative energy (kJ/mol) |
| --- | --- | --- |
| 1 | C1-O2-C3-N4 -75°; N4-C5-C6-C7 -10°; C8-C9-N10-O11 -1° | 0.0 |
| 2 | C1-O2-C3-N4 155°; N4-C5-C6-C7 -15°; C8-C9-N10-O11 -180° | 1.0 |
| 3 | C1-O2-C3-N4 159°; N4-C5-C6-C7 -25°; C8-C9-N10-O11 -1° | 7.8 |
| 4 | C1-O2-C3-N4 -84°; N4-C5-C6-C7 55°; C8-C9-N10-O11 1° | 14.3 |

## NCC1(/C(=C/c2cc3ccsc3nc2N)[N+](=O)[O-])CNC1

| conformer | shape | relative energy (kJ/mol) |
| --- | --- | --- |
| 1 | H22-N1-C2-C3 166°; N1-C2-C3-C4 -58°; C2-C3-C4-C5 110°; C4-C5-C6-C7 -86°; N13-C14-N15-H30 14° | 0.0 |
| 2 | H22-N1-C2-C3 74°; N1-C2-C3-C4 -65°; C2-C3-C4-C5 138°; C4-C5-C6-C7 52°; N13-C14-N15-H30 -150° | 0.9 |
| 3 | H22-N1-C2-C3 -164°; N1-C2-C3-C4 -45°; C2-C3-C4-C5 -57°; C4-C5-C6-C7 78°; N13-C14-N15-H30 -11°; hydrogen bond N15-H···N1 2.27 Å | 3.5 |
| 4 | H22-N1-C2-C3 54°; N1-C2-C3-C4 60°; C2-C3-C4-C5 -136°; C4-C5-C6-C7 50°; N13-C14-N15-H30 -13° | 6.4 |
| 5 | H22-N1-C2-C3 71°; N1-C2-C3-C4 -64°; C2-C3-C4-C5 128°; C4-C5-C6-C7 129°; N13-C14-N15-H30 151° | 11.8 |